Proton affinities, calculated (gas phase, 298.15 K, ±2 kJ/mol)

CC(N)C(=O)NCN:

ion formed	atom	proton affinity (kJ/mol)
CC(N)C(=[OH+])NCN	O	945
CC(N)C(=O)NC[NH3+]	N	940
CC([NH3+])C(=O)NCN	N	930

CC(N)C(=O)NCO:

ion formed	atom	proton affinity (kJ/mol)
CC([NH3+])C(=O)NCO	N	913
CC(N)C(=[OH+])NCO	O	906

CCC(N)C(=O)NCBr:

ion formed	atom	proton affinity (kJ/mol)
CCC([NH3+])C(=O)NCBr	N	915
CCC(N)C(=[OH+])NCBr	O	902

CCC(N)C(=O)NCC(=O)O:

ion formed	atom	proton affinity (kJ/mol)
CCC([NH3+])C(=O)NCC(=O)O	N	936
CCC(N)C(=[OH+])NCC(=O)O	O	914

CCC(N)C(=O)NCC(C)(C)C:

ion formed	atom	proton affinity (kJ/mol)
CCC([NH3+])C(=O)NCC(C)(C)C	N	946
CCC(N)C(=[OH+])NCC(C)(C)C	O	930

CCC(N)C(=O)NCC(C)=O:

ion formed	atom	proton affinity (kJ/mol)
CCC([NH3+])C(=O)NCC(C)=O	N	948
CCC(N)C(=[OH+])NCC(C)=O	O	932